## Geometry, computed (isolated molecules, Å, at the energy minimum)

### c1cc(SC2C[C@@H]3CCCC[C@H]3C2)c2cccnc2c1, C18H21NS

41
C18H21NS
C 1.3184 -0.8690 -4.5120
H -3.4930 -2.2129 2.9066
C -2.6897 -1.4972 3.0084
H -1.0249 -1.3545 -3.0182
C -0.5679 0.3244 3.2539
H 1.8266 -0.7020 -5.4627
H -1.3557 -2.5996 1.7055
C -0.3483 -0.0304 -0.6149
S 1.0730 -1.1555 1.5504
C -1.8032 0.5584 3.9118
H -1.2495 3.3744 5.4582
H 1.0005 1.0712 0.6939
C 0.4671 1.2655 3.4586
H -1.1092 0.6851 -0.3050
H 2.8686 -0.8132 -0.3739
H 0.1334 0.9159 -4.7020
H 0.3716 1.2208 -2.2044
C -0.0308 -0.1489 -4.5109
H -0.7708 -1.0323 -0.5053
H -1.7008 0.2603 -3.1910
C -1.4729 -1.7231 2.3270
H 2.6196 0.8352 -0.9373
C 0.2288 2.3579 4.2482
N -2.0298 1.6537 4.6926
H 3.1419 -0.9929 -3.3476
C 2.2089 -0.4257 -3.3494
H 2.4741 0.6301 -3.4689
C 0.1361 0.1589 -2.0480
C 1.4575 -0.6040 -2.0442
C 0.9407 0.0888 0.2272
C -0.4275 -0.8359 2.4331
H -0.6501 -0.5225 -5.3276
H 0.9961 3.0958 4.4317
C -1.0452 2.5104 4.8373
H -3.7824 -0.1702 4.2957
H 1.1463 -1.9466 -4.4314
C -2.8583 -0.3760 3.7753
H 1.4325 1.0964 3.0023
C -0.7655 -0.3027 -3.1774
C 2.1201 -0.1196 -0.7590
H 1.2138 -1.6684 -1.9268

Rotational constants (GHz): 0.700, 0.156, 0.148

### CC(=O)C/C=C/C=C/C=C\c1ccncc1, C14H15NO

31
C14H15NO
H -1.0063 -0.3393 1.4503
H 3.2840 0.0891 -2.8785
H 2.4231 4.1319 0.6911
C 0.9205 -0.4345 -0.4276
H -3.8564 -1.2451 0.5926
H 2.7137 2.3975 -3.8467
C 2.5803 1.8154 -1.7750
H 2.1027 -1.6169 -1.7790
C -3.7583 -2.7559 2.1034
C 2.6315 0.3764 -2.0628
H -4.9235 -0.9789 1.9623
C 2.5922 4.0953 -2.5423
H -2.2564 -2.9047 3.5952
C -1.3559 -2.3920 1.7226
C 0.3046 -1.4828 0.1569
C -4.5247 -1.7439 1.2946
C -0.7332 -1.3480 1.1545
H 2.5187 1.6853 0.3789
H 0.6251 0.5691 -0.1471
H -2.5563 -1.2348 3.0519
C 2.6409 2.7373 -2.8224
H 0.5911 -2.4909 -0.1266
C 1.9311 -0.5984 -1.4488
H -1.0855 -3.3992 1.4229
C 2.4737 3.7154 -0.3067
H 2.6274 4.8178 -3.3476
N 2.5045 4.5985 -1.3077
H -5.3390 -2.2263 0.7640
C 2.5112 2.3379 -0.4822
O -4.1235 -3.9027 2.2283
C -2.4573 -2.2726 2.7314

Rotational constants (GHz): 1.254, 0.148, 0.141

### CC(=O)C/C=C/C=C\C=C/c1ccncc1, C14H15NO

31
C14H15NO
O -4.3334 -3.2982 -2.7439
C 1.1445 1.6966 1.6864
N 5.2671 2.5233 0.8351
C 3.4043 2.4691 2.3530
H 3.0361 2.6568 3.3525
C 3.1036 1.7673 0.1008
H -3.9571 -3.4211 -0.2563
H 4.8822 1.9174 -1.0896
H -4.0082 -1.6570 -0.0135
H -0.6404 0.6492 1.5721
C -3.6079 -2.4603 -0.6332
H -3.3692 -0.3429 -2.3885
H 0.6854 2.3998 2.3711
H -1.5999 -3.2081 -1.1542
C 2.5536 1.9601 1.3695
H 5.4035 3.1068 2.8014
C -1.3909 -1.4243 -0.0670
C 4.7331 2.7222 2.0437
H -4.4923 -0.9346 -3.6455
H 2.4911 1.4254 -0.7207
C -4.1117 -2.3223 -2.0640
C 0.0566 -1.3874 -0.1132
C -2.1108 -2.4056 -0.6323
H 0.5318 -2.1966 -0.6555
C 0.3911 0.6694 1.2445
H -1.9147 -0.6246 0.4441
C -4.2743 -0.9188 -2.5826
H -5.0899 -0.4310 -2.0470
C 0.8513 -0.4443 0.4396
H 1.9198 -0.5440 0.3024
C 4.4457 2.0581 -0.1091

Rotational constants (GHz): 1.774, 0.139, 0.137

### CC(=O)Oc1cc([N+](=O)[O-])ccc1[N+](=O)[O-], C8H6N2O6

22
C8H6N2O6
O 0.2537 2.0979 -1.3866
H 2.3810 2.5937 -2.7805
O -2.9644 -3.4890 0.7936
C -0.1842 0.5241 1.0503
O 1.6526 1.9001 1.2378
C 0.2629 -0.1991 -0.0574
H 2.8670 0.8735 -2.7052
O -0.2341 2.5818 2.0614
C 1.2330 1.4171 -1.4518
N 0.4599 1.7715 1.4730
H 3.2590 1.9561 -1.3721
C -1.3996 -1.8404 0.4261
H -2.6844 -1.5090 2.1056
O 1.3114 0.1760 -0.8533
C 2.5177 1.7319 -2.1380
N -2.0416 -3.1201 0.0850
C -1.8654 -1.1278 1.5180
C -0.3605 -1.3969 -0.3713
H -0.0369 -1.9673 -1.2270
H -1.5715 0.6776 2.6539
O -1.6083 -3.7262 -0.8819
C -1.2474 0.0746 1.8203

Rotational constants (GHz): 0.979, 0.354, 0.278

### N#CCC(=O)CCC(=O)C(F)F, C7H7F2NO2

19
C7H7F2NO2
C 0.5412 0.8399 0.0586
H 1.3115 0.5148 -0.6409
H -1.6105 1.0452 0.1490
F -3.4734 -0.3287 -1.0042
N 3.8458 1.3010 1.3750
C 1.9915 -0.5074 1.7343
H 2.2162 -1.3822 1.1202
O -0.3676 -1.5394 -0.9760
C 0.6137 -0.0064 1.3080
H -2.6571 -1.8692 -1.9846
C -2.4735 -0.8194 -1.7704
H 1.9462 -0.8181 2.7748
C 3.0425 0.4868 1.5406
C -1.1309 -0.6080 -1.0724
C -0.8350 0.7782 -0.5695
F -2.4648 -0.1167 -2.9311
O -0.3604 -0.3070 1.9517
H 0.7922 1.8641 0.3432
H -0.9276 1.4726 -1.4063

Rotational constants (GHz): 2.273, 0.409, 0.390